**Enthalpies of isomers of C9H15N3, computed (isolated molecules, 298.15 K, ±0.9 kJ/mol)**

isomer: enthalpy above the lowest of these (kJ/mol)
- N#C[C@H]1CC[C@@H]2CCNC[C@H]2N1: 0.0
- N#C[C@H]1CC[C@H]2CCNC[C@@H]2N1: 1.3
- N#C[C@H]1CC[C@H]2CCNC[C@H]2N1: 2.4
- N#C[C@H]1CC[C@@H]2CCNC[C@@H]2N1: 24.7